**Proton affinities, computed (isolated molecules, 298.15 K, from a machine-learned potential, ±0.6 kcal/mol)**

CC#CC1C(=O)NC1Cc1ccccc1

ion formed	atom	proton affinity (kcal/mol)
CC#CC1C(=[OH+])NC1Cc1ccccc1	O	212.3

CC#CC1C(=O)NC1Oc1ccccc1

ion formed	atom	proton affinity (kcal/mol)
CC#CC1C(=[OH+])NC1Oc1ccccc1	O	206.8
CC#CC1C(=O)NC1[OH+]c1ccccc1	O	193.8

CC#CC1CC(=O)N1

ion formed	atom	proton affinity (kcal/mol)
CC#CC1CC(=[OH+])N1	O	207.7